**Conformers, calculated (isolated molecules, atoms numbered as in the SMILES, hydrogens last, ±0.1 kcal/mol)**

**CC(=O)c1cc(SCOC(F)(F)F)cc(F)n1**

conformer: shape | energy above the lowest (kcal/mol)
1: C1-C2-C4-C5 -178°; C5-C6-S7-C8 -13°; C6-S7-C8-O9 76°; S7-C8-O9-C10 94°; C8-O9-C10-F11 -57° | 0.00
2: C1-C2-C4-C5 177°; C5-C6-S7-C8 10°; C6-S7-C8-O9 -78°; S7-C8-O9-C10 177°; C8-O9-C10-F11 59° | 0.18
3: C1-C2-C4-C5 178°; C5-C6-S7-C8 9°; C6-S7-C8-O9 -77°; S7-C8-O9-C10 -179°; C8-O9-C10-F11 179° | 0.19
4: C1-C2-C4-C5 -179°; C5-C6-S7-C8 47°; C6-S7-C8-O9 71°; S7-C8-O9-C10 95°; C8-O9-C10-F11 -177° | 1.40
5: C1-C2-C4-C5 -178°; C5-C6-S7-C8 -115°; C6-S7-C8-O9 -75°; S7-C8-O9-C10 159°; C8-O9-C10-F11 56° | 1.62

**CC(=O)c1cc(Sc2ccnnn2)c(N)c(CC#N)n1**

1: C1-C2-C4-C5 180°; C5-C6-S7-C8 -107°; C6-S7-C8-C9 -178°; C6-C14-N15-H27 151°; C14-C16-C17-C18 62° | 0.00
2: C1-C2-C4-C5 -179°; C5-C6-S7-C8 -110°; C6-S7-C8-C9 7°; C6-C14-N15-H27 152°; C14-C16-C17-C18 60° | 0.00
3: C1-C2-C4-C5 178°; C5-C6-S7-C8 -102°; C6-S7-C8-C9 172°; C6-C14-N15-H27 -146°; C14-C16-C17-C18 -60° | 0.63

**CC(=O)c1cc([Si](C)(C)C)c2cc(B(O)OP(C)C)ccc2c1**

1: C1-C2-C4-C5 -179°; C5-C6-Si7-C8 -1°; C12-C13-B14-O15 -1°; C13-B14-O15-H38 180°; C13-B14-O16-P17 -180° | 0.00
2: C1-C2-C4-C5 179°; C5-C6-Si7-C8 1°; C12-C13-B14-O15 -16°; C13-B14-O15-H38 -6°; C13-B14-O16-P17 171° | 2.47
3: C1-C2-C4-C5 1°; C5-C6-Si7-C8 0°; C12-C13-B14-O15 -177°; C13-B14-O15-H38 1°; C13-B14-O16-P17 178° | 3.95
4: C1-C2-C4-C5 180°; C5-C6-Si7-C8 -3°; C12-C13-B14-O15 -144°; C13-B14-O15-H38 5°; C13-B14-O16-P17 18° | 4.00

**CC(=O)c1cc2c(ccc3nc[nH]c32)nn1**

1: C1-C2-C4-C5 180° | 0.00
2: C1-C2-C4-C5 -1° | 7.36

**CC(=O)c1cc2c(cn1)[C@H](C)C2**

1: C1-C2-C4-C5 180° | 0.00
2: C1-C2-C4-C5 0° | 6.11

**CC(=O)c1cc2c3c(c(S(C)(=O)=O)c(Cl)c2cc1Cl)CCO3**

1: C1-C2-C4-C5 -139°; C8-C9-S10-C11 -112° | 0.00
2: C1-C2-C4-C5 138°; C8-C9-S10-C11 114° | 0.07
3: C1-C2-C4-C5 139°; C8-C9-S10-C11 -114° | 0.13